Conformers of CC(=O)OCC(=O)/C=C(\O)P(C)C, computed (isolated molecules, atoms numbered as in the SMILES, hydrogens last, ±0.004 eV)

| conformer | shape | energy above the lowest (eV) |
| --- | --- | --- |
| 1 | C1-C2-O4-C5 -173°; C2-O4-C5-C6 73°; O4-C5-C6-O7 3°; C5-C6-C8-C9 180°; C8-C9-O10-H20 0°; hydrogen bond O10-H···O7 1.69 Å | 0.000 |
| 2 | C1-C2-O4-C5 -174°; C2-O4-C5-C6 74°; O4-C5-C6-O7 3°; C5-C6-C8-C9 -180°; C8-C9-O10-H20 0°; hydrogen bond O10-H···O7 1.69 Å | 0.000 |
| 3 | C1-C2-O4-C5 180°; C2-O4-C5-C6 77°; O4-C5-C6-O7 -171°; C5-C6-C8-C9 -180°; C8-C9-O10-H20 0°; hydrogen bond O10-H···O7 1.67 Å | 0.017 |
| 4 | C1-C2-O4-C5 -179°; C2-O4-C5-C6 76°; O4-C5-C6-O7 -169°; C5-C6-C8-C9 180°; C8-C9-O10-H20 0°; hydrogen bond O10-H···O7 1.67 Å | 0.018 |
| 5 | C1-C2-O4-C5 -173°; C2-O4-C5-C6 73°; O4-C5-C6-O7 4°; C5-C6-C8-C9 -177°; C8-C9-O10-H20 -1°; hydrogen bond O10-H···O7 1.66 Å | 0.041 |